**Reaction thermochemistry (computed, gas phase, 298.15 K, machine-learned potential, ±0.03 eV)**

reaction: type, ΔH (eV), Gibbs energy of reaction (eV)
CC(=O)Oc1ccc(C=O)o1 + ClCl (chlorine) -> CC(=O)Oc1cc(Cl)c(C=O)o1 + Cl (hydrogen chloride): chlorination of the aromatic ring, -1.102, -1.081
CC(=O)Oc1ccc(C=O)o1 + C (methane) -> C=O (formaldehyde) + CC(=O)Oc1ccc(C)o1: exchange of groups with methane, 0.462, 0.392
CC(=O)Oc1ccc(C=O)o1 + CO (methanol) -> COC(O)c1ccc(OC(C)=O)o1: addition of methanol to the carbonyl group, -0.319, 0.221
CC(=O)Oc1ccc(C=O)o1 + O (water) -> CC(=O)Oc1ccc(C(O)O)o1: hydration of the carbonyl group, -0.112, 0.368
CC(=O)Oc1ccc(C=O)o1 + ClCl (chlorine) -> CC(=O)Oc1oc(C=O)cc1Cl + Cl (hydrogen chloride): chlorination of the aromatic ring, -1.058, -1.045
CC(=O)Oc1ccc(C=O)o1 + O[N+](=O)[O-] (nitric acid) -> CC(=O)Oc1cc([N+](=O)[O-])c(C=O)o1 + O (water): nitration of the aromatic ring with nitric acid, -1.004, -0.946
CC(=O)Oc1ccc(C=O)o1 + O[N+](=O)[O-] (nitric acid) -> CC(=O)Oc1oc(C=O)cc1[N+](=O)[O-] + O (water): nitration of the aromatic ring with nitric acid, -1.072, -1.002
CC(=O)Oc1ccc(C=O)o1 + ClCl (chlorine) -> O=Cc1ccc(OC(=O)CCl)o1 + Cl (hydrogen chloride): chlorination of a saturated carbon, -0.945, -0.908
CC(=O)Oc1ccc(CN)o1 + O (water) -> CC(=O)O (acetic acid) + NCc1ccc(O)o1: hydrolysis of the C(=O)-O bond, -0.101, -0.176
CC(=O)Oc1ccc(CN)o1 + O[N+](=O)[O-] (nitric acid) -> CC(=O)Oc1cc([N+](=O)[O-])c(CN)o1 + O (water): nitration of the aromatic ring with nitric acid, -1.220, -1.144
CC(=O)Oc1ccc(CN)o1 + ClCl (chlorine) -> NCc1ccc(OC(=O)CCl)o1 + Cl (hydrogen chloride): chlorination of a saturated carbon, -0.965, -0.928
CC(=O)Oc1ccc(CN)o1 + ClCl (chlorine) -> CC(=O)Oc1cc(Cl)c(CN)o1 + Cl (hydrogen chloride): chlorination of the aromatic ring, -1.159, -1.141
CC(=O)Oc1ccc(CN)o1 + C (methane) -> CC (ethane) + NCc1ccc(OC=O)o1: exchange of groups with methane, 0.450, 0.442
CC(=O)Oc1ccc(CN)o1 + ClCl (chlorine) -> CC(=O)Oc1ccc(C(N)Cl)o1 + Cl (hydrogen chloride): chlorination of a saturated carbon, -1.417, -1.378
CC(=O)Oc1ccc(CN)o1 + ClCl (chlorine) -> CC(=O)Oc1oc(CN)cc1Cl + Cl (hydrogen chloride): chlorination of the aromatic ring, -1.114, -1.102
CC(=O)Oc1ccc(CN)o1 + O[N+](=O)[O-] (nitric acid) -> CC(=O)Oc1oc(CN)cc1[N+](=O)[O-] + O (water): nitration of the aromatic ring with nitric acid, -1.194, -1.122
CC(=O)Oc1ccc(OS(=O)(=O)O)o1 + O (water) -> CC(=O)O (acetic acid) + O=S(=O)(O)Oc1ccc(O)o1: hydrolysis of the C(=O)-O bond, -0.082, -0.193
CC(=O)Oc1ccc(OS(=O)(=O)O)o1 + ClCl (chlorine) -> CC(=O)Oc1cc(Cl)c(OS(=O)(=O)O)o1 + Cl (hydrogen chloride): chlorination of the aromatic ring, -1.077, -1.046
CC(=O)Oc1ccc(OS(=O)(=O)O)o1 + O (water) -> CC(=O)Oc1ccc(O)o1 + O=S(=O)(O)O: hydrolysis of the sulfonate or sulfate, -0.095, -0.190
CC(=O)Oc1ccc(OS(=O)(=O)O)o1 + ClCl (chlorine) -> O=C(CCl)Oc1ccc(OS(=O)(=O)O)o1 + Cl (hydrogen chloride): chlorination of a saturated carbon, -0.932, -0.893
CC(=O)Oc1ccc(OS(=O)(=O)O)o1 + O[N+](=O)[O-] (nitric acid) -> CC(=O)Oc1cc([N+](=O)[O-])c(OS(=O)(=O)O)o1 + O (water): nitration of the aromatic ring with nitric acid, -1.224, -1.123
CC(=O)Oc1ccc(OS(=O)(=O)O)o1 + ClCl (chlorine) -> CC(=O)Oc1oc(OS(=O)(=O)O)cc1Cl + Cl (hydrogen chloride): chlorination of the aromatic ring, -1.058, -1.046
CC(=O)Oc1ccc(OS(=O)(=O)O)o1 + C (methane) -> CC (ethane) + O=COc1ccc(OS(=O)(=O)O)o1: exchange of groups with methane, 0.479, 0.464
CC(=O)Oc1ccc(OS(=O)(=O)O)o1 + O[N+](=O)[O-] (nitric acid) -> CC(=O)Oc1oc(OS(=O)(=O)O)cc1[N+](=O)[O-] + O (water): nitration of the aromatic ring with nitric acid, -1.078, -1.006